Calculated conformers (isolated molecules, atoms numbered as in the SMILES, hydrogens last, ±0.1 kcal/mol):

CC(=O)[C@H]1CCC[C@@H](O)N[C@]1(C)Oc1cncc(S)c1

conformer: shape | ΔE (kcal/mol)
1: C1-C2-C4-C5 74°; C7-C8-O9-H32 169°; N10-C11-O13-C14 64°; C11-O13-C14-C15 160°; C17-C18-S19-H39 5° | 0.00
2: C1-C2-C4-C5 74°; C7-C8-O9-H32 170°; N10-C11-O13-C14 62°; C11-O13-C14-C15 164°; C17-C18-S19-H39 -161°; hydrogen bond N10-H···O3 2.29 Å | 0.42
3: C1-C2-C4-C5 158°; C7-C8-O9-H32 -50°; N10-C11-O13-C14 73°; C11-O13-C14-C15 -41°; C17-C18-S19-H39 5° | 1.56
4: C1-C2-C4-C5 131°; C7-C8-O9-H32 177°; N10-C11-O13-C14 -33°; C11-O13-C14-C15 -33°; C17-C18-S19-H39 -1° | 2.13

CC(=O)[C@H]1CCC[C@H](OC2(C(F)F)CCCCC2)S1

1: C1-C2-C4-C5 -53°; C7-C8-O9-C10 141°; C8-O9-C10-C11 -61°; O9-C10-C11-F12 -172°; C2 on C4 equatorial; O9 on C8 axial; O9 on C10 axial; C11 on C10 equatorial | 0.00
2: C1-C2-C4-C5 153°; C7-C8-O9-C10 136°; C8-O9-C10-C11 -83°; O9-C10-C11-F12 -56° | 4.04
3: C1-C2-C4-C5 -180°; C7-C8-O9-C10 149°; C8-O9-C10-C11 176°; O9-C10-C11-F12 -70° | 4.28
4: C1-C2-C4-C5 -91°; C7-C8-O9-C10 148°; C8-O9-C10-C11 73°; O9-C10-C11-F12 178° | 4.44
5: C1-C2-C4-C5 -55°; C7-C8-O9-C10 171°; C8-O9-C10-C11 -32°; O9-C10-C11-F12 -59° | 5.73

CC(=O)[C@H]1CCC[C@@H](OC2(C(F)F)CCCCC2)S1

1: C1-C2-C4-C5 -84°; C7-C8-O9-C10 -133°; C8-O9-C10-C11 84°; O9-C10-C11-F12 -68°; C2 on C4 equatorial; O9 on C8 equatorial; O9 on C10 equatorial; C11 on C10 axial | 0.00
2: C1-C2-C4-C5 -177°; C7-C8-O9-C10 -123°; C8-O9-C10-C11 -67°; O9-C10-C11-F12 71°; C2 on C4 equatorial; O9 on C8 equatorial; O9 on C10 equatorial; C11 on C10 axial | 1.03
3: C1-C2-C4-C5 170°; C7-C8-O9-C10 -133°; C8-O9-C10-C11 71°; O9-C10-C11-F12 -180°; C2 on C4 equatorial; O9 on C8 equatorial; O9 on C10 equatorial; C11 on C10 axial | 1.04
4: C1-C2-C4-C5 -58°; C7-C8-O9-C10 -130°; C8-O9-C10-C11 -63°; O9-C10-C11-F12 -162°; C2 on C4 equatorial; O9 on C8 equatorial; O9 on C10 equatorial; C11 on C10 axial | 1.15
5: C1-C2-C4-C5 -82°; C7-C8-O9-C10 -137°; C8-O9-C10-C11 -173°; O9-C10-C11-F12 60°; C2 on C4 equatorial; O9 on C8 equatorial; O9 on C10 equatorial; C11 on C10 axial | 1.46

CC(=O)[C@H]1CCC[C@H](OCc2ccccc2)CC1

1: C1-C2-C4-C5 88°; C7-C8-O9-C10 84°; C8-O9-C10-C11 70°; O9-C10-C11-C12 42° | 0.00
2: C1-C2-C4-C5 142°; C7-C8-O9-C10 85°; C8-O9-C10-C11 70°; O9-C10-C11-C12 -139° | 0.03
3: C1-C2-C4-C5 58°; C7-C8-O9-C10 87°; C8-O9-C10-C11 73°; O9-C10-C11-C12 -144° | 0.15
4: C1-C2-C4-C5 87°; C7-C8-O9-C10 173°; C8-O9-C10-C11 -61°; O9-C10-C11-C12 -49° | 0.34
5: C1-C2-C4-C5 153°; C7-C8-O9-C10 68°; C8-O9-C10-C11 66°; O9-C10-C11-C12 -129° | 0.41

CC(=O)[C@H]1CCC[C@@H](OCc2ccccc2)CC1

1: C1-C2-C4-C5 146°; C7-C8-O9-C10 -149°; C8-O9-C10-C11 71°; O9-C10-C11-C12 -139° | 0.00
2: C1-C2-C4-C5 176°; C7-C8-O9-C10 -158°; C8-O9-C10-C11 68°; O9-C10-C11-C12 -134° | 0.18
3: C1-C2-C4-C5 147°; C7-C8-O9-C10 -85°; C8-O9-C10-C11 -69°; O9-C10-C11-C12 -48° | 0.39
4: C1-C2-C4-C5 166°; C7-C8-O9-C10 -158°; C8-O9-C10-C11 68°; O9-C10-C11-C12 46° | 0.43
5: C1-C2-C4-C5 56°; C7-C8-O9-C10 -156°; C8-O9-C10-C11 177°; O9-C10-C11-C12 168° | 0.86

CC(=O)[C@H]1CCC[C@@]1(Br)N[C@@H]1CCc2nnncc2NC1

1: C1-C2-C4-C5 -50°; C7-C8-N10-C11 177°; C8-N10-C11-C12 -142° | 0.00
2: C1-C2-C4-C5 143°; C7-C8-N10-C11 -55°; C8-N10-C11-C12 -131° | 0.06
3: C1-C2-C4-C5 -46°; C7-C8-N10-C11 -59°; C8-N10-C11-C12 -126° | 1.58
4: C1-C2-C4-C5 -32°; C7-C8-N10-C11 -59°; C8-N10-C11-C12 -125° | 1.85
5: C1-C2-C4-C5 143°; C7-C8-N10-C11 -54°; C8-N10-C11-C12 -135° | 1.89